**Computed reaction thermochemistry (gas phase, 298.15 K, ±0.019 to 0.04 eV)**

reaction	type	heat of reaction (eV)
COCS(C)(=O)=O + chlorine, ClCl ⇌ CS(=O)(=O)COCCl + hydrogen chloride, Cl	chlorination of a saturated carbon	-1.350
COCS(C)(=O)=O + chlorine, ClCl ⇌ COC(Cl)S(C)(=O)=O + hydrogen chloride, Cl	chlorination of a saturated carbon	-1.167
COCS(C)=O + chlorine, ClCl ⇌ CS(=O)COCCl + hydrogen chloride, Cl	chlorination of a saturated carbon	-1.384
COCS(C)=O + chlorine, ClCl ⇌ COCS(=O)CCl + hydrogen chloride, Cl	chlorination of a saturated carbon	-1.101
COC[N+](=O)[O-] + chlorine, ClCl ⇌ O=[N+]([O-])COCCl + hydrogen chloride, Cl	chlorination of a saturated carbon	-1.410
COC[N+](=O)[O-] + 3 hydrogen, [H][H] ⇌ COCN + 2 water, O	reduction of the nitro group with hydrogen	-4.781
COC[N+](=O)[O-] + chlorine, ClCl ⇌ COC(Cl)[N+](=O)[O-] + hydrogen chloride, Cl	chlorination of a saturated carbon	-1.207
COc1ccc(COCCC(=O)O)cc1 + chlorine, ClCl ⇌ COc1ccc(COCC(Cl)C(=O)O)cc1 + hydrogen chloride, Cl	chlorination of a saturated carbon	-1.049
COc1ccc(COCCC(=O)O)cc1 + methane, C ⇌ acetic acid, CC(=O)O + CCOCc1ccc(OC)cc1	exchange of groups with methane	0.105
COc1ccc(COCCC(=O)O)cc1 + nitric acid, O[N+](=O)[O-] ⇌ COc1ccc(COCCC(=O)O)cc1[N+](=O)[O-] + water, O	nitration of the aromatic ring with nitric acid	-1.057
COc1ccc(COCCC(=O)O)cc1 + chlorine, ClCl ⇌ COc1ccc(COCCC(=O)O)cc1Cl + hydrogen chloride, Cl	chlorination of the aromatic ring	-1.182
COc1ccc(COCNC(C)=O)cc1 + chlorine, ClCl ⇌ CC(=O)NCOCc1ccc(OCCl)cc1 + hydrogen chloride, Cl	chlorination of a saturated carbon	-1.302
COc1ccc(COCNC(C)=O)cc1 + chlorine, ClCl ⇌ COc1ccc(COCNC(C)=O)cc1Cl + hydrogen chloride, Cl	chlorination of the aromatic ring	-1.180
COc1ccc(COCNC(C)=O)cc1 + nitric acid, O[N+](=O)[O-] ⇌ COc1ccc(COCNC(C)=O)c([N+](=O)[O-])c1 + water, O	nitration of the aromatic ring with nitric acid	-1.232
COc1ccc(COCNC(C)=O)cc1 + chlorine, ClCl ⇌ COc1ccc(COC(Cl)NC(C)=O)cc1 + hydrogen chloride, Cl	chlorination of a saturated carbon	-1.288
CP(C)COCC=O + water, O ⇌ CP(C)COCC(O)O	hydration of the carbonyl group	-0.412
CP(C)COCC=O + methane, C ⇌ formaldehyde, C=O + CCOCP(C)C	exchange of groups with methane	0.319
CP(C)COCC=O + chlorine, ClCl ⇌ CP(C)COC(Cl)C=O + hydrogen chloride, Cl	chlorination of a saturated carbon	-1.335
CP(C)COCC=O + hydrogen peroxide, OO ⇌ CP(C)COCC(=O)O + water, O	oxidation of the C(=O)-H group with hydrogen peroxide	-3.838
CP(C)COCCC#N + chlorine, ClCl ⇌ CP(C)COCC(Cl)C#N + hydrogen chloride, Cl	chlorination of a saturated carbon	-1.009
CP(C)COCCC#N + methane, C ⇌ acetonitrile, CC#N + CCOCP(C)C	exchange of groups with methane	0.039
CP(C)COCCC#N + chlorine, ClCl ⇌ CP(C)COC(Cl)CC#N + hydrogen chloride, Cl	chlorination of a saturated carbon	-1.447
CP(C)COCCC#N + methane, C ⇌ CCC#N + COCP(C)C	exchange of groups with methane	0.210
CP(C)COCCCl + water, O ⇌ CP(C)COCCO + hydrogen chloride, Cl	exchange of chlorine for hydroxyl	0.184
CP(C)COCCCl + methane, C ⇌ CCOCP(C)C + chloromethane, CCl	exchange of groups with methane	0.135
CP(C)COCCCl + methane, C ⇌ chloroethane, CCCl + COCP(C)C	exchange of groups with methane	0.190
CP(C)COCCCl ⇌ C=COCP(C)C + hydrogen chloride, Cl	loss of hydrogen chloride	0.434
CS(=O)(=O)COCBr + ammonia, N ⇌ CS(=O)(=O)COCN + hydrogen bromide, Br	exchange of bromine for amino	-0.017
CS(=O)(=O)COCBr + chlorine, ClCl ⇌ O=S(=O)(CCl)COCBr + hydrogen chloride, Cl	chlorination of a saturated carbon	-0.977
CS(=O)(=O)COCBr + hydrogen chloride, Cl ⇌ CS(=O)(=O)COCCl + hydrogen bromide, Br	exchange of bromine for chlorine	0.067
CS(=O)(=O)COCBr + chlorine, ClCl ⇌ CS(=O)(=O)C(Cl)OCBr + hydrogen chloride, Cl	chlorination of a saturated carbon	-1.112
CS(=O)(=O)COCC=O + methane, C ⇌ formaldehyde, C=O + CCOCS(C)(=O)=O	exchange of groups with methane	0.318
CS(=O)(=O)COCC=O + methylamine, CN ⇌ CN=CCOCS(C)(=O)=O + water, O	imine formation with methylamine	-0.219
CS(=O)(=O)COCC=O + methane, C ⇌ acetaldehyde, CC=O + COCS(C)(=O)=O	exchange of groups with methane	0.104
CS(=O)(=O)COCC=O + chlorine, ClCl ⇌ CS(=O)(=O)COC(Cl)C=O + hydrogen chloride, Cl	chlorination of a saturated carbon	-1.274
CS(=O)(=O)COCCN + chlorine, ClCl ⇌ NCCOCS(=O)(=O)CCl + hydrogen chloride, Cl	chlorination of a saturated carbon	-0.962
CS(=O)(=O)COCCN + methane, C ⇌ ethylamine, CCN + COCS(C)(=O)=O	exchange of groups with methane	0.295
CS(=O)(=O)COCCN + methane, C ⇌ CCOCS(C)(=O)=O + methylamine, CN	exchange of groups with methane	0.227
CS(=O)(=O)COCCN + chlorine, ClCl ⇌ CS(=O)(=O)C(Cl)OCCN + hydrogen chloride, Cl	chlorination of a saturated carbon	-1.253
CS(=O)(=O)COCCO + methane, C ⇌ ethanol, CCO + COCS(C)(=O)=O	exchange of groups with methane	0.318
CS(=O)(=O)COCCO ⇌ CS(=O)(=O)COCC=O + hydrogen, [H][H]	loss of hydrogen from the alcohol	0.922
CS(=O)(=O)COCCO + chlorine, ClCl ⇌ CS(=O)(=O)C(Cl)OCCO + hydrogen chloride, Cl	chlorination of a saturated carbon	-1.215
CS(=O)(=O)COCCO + chlorine, ClCl ⇌ CS(=O)(=O)COC(Cl)CO + hydrogen chloride, Cl	chlorination of a saturated carbon	-1.421